## Computed isomers (gas phase, 298.15 K)

### C8H13N (±0.8 kJ/mol)

isomer	relative enthalpy (kJ/mol)
C#C[C@H]1CCC[C@H](C)N1	0
C#C[C@H]1CCC[C@@H](C)N1	6

### C9H13NO (±0.9 kJ/mol)

isomer	relative enthalpy (kJ/mol)
C=C(C)C(=C)/C=C\NC(C)=O	0
C=C(C)C(=C)/C=C/NC(C)=O	4

### C4H9FO3 (±1.5 kJ/mol)

isomer	relative enthalpy (kJ/mol)
OC[C@H](O)[C@@H](O)CF	0
CO[C@](O)(CO)CF	18
OCCOCOCF	53

### C3H5N3O6 (±2 kJ/mol)

isomer	relative enthalpy (kJ/mol)
O=C(NC[N+](=O)[O-])OC[N+](=O)[O-]	0
N[C@H](C(=O)OC[N+](=O)[O-])[N+](=O)[O-]	45

### C13H13FO (±1 kJ/mol)

isomer	relative enthalpy (kJ/mol)
C=C/C=C(/C(=O)CC)c1ccc(F)cc1	0
C=C/C=C(\C(=O)CC)c1ccc(F)cc1	7

### C18H28F2N2O2 (±1.4 kJ/mol)

isomer	relative enthalpy (kJ/mol)
CCO[C@H]1C[C@H](Oc2ccncc2)[C@]([C@H](N)C(F)F)(C(C)(C)C)C1	0
CCO[C@H]1C[C@H](Oc2ccncc2)[C@@]([C@H](N)C(F)F)(C(C)(C)C)C1	4
CCO[C@H]1C[C@H](Oc2ccncc2)[C@]([C@@H](N)C(F)F)(C(C)(C)C)C1	5
CCO[C@H]1C[C@H](Oc2ccncc2)[C@@]([C@@H](N)C(F)F)(C(C)(C)C)C1	5